Calculated enthalpies of homolysis of O=C1C=CC(=O)C(C2CC2)=C1 (gas phase, 298.15 K, ±2 kJ/mol):

| bond | radicals formed | enthalpy of homolysis (kJ/mol) |
| --- | --- | --- |
| C-C | O=C1[C]=CC(=O)C=C1 + [CH]1CC1 | 481 |
| C-H | O=C1[C]=CC(=O)C(C2CC2)=C1 + hydrogen atom, [H] | 473 |
| C-H | O=C1C=[C]C(=O)C(C2CC2)=C1 + hydrogen atom, [H] | 472 |
| C-H | O=C1[C]=C(C2CC2)C(=O)C=C1 + hydrogen atom, [H] | 471 |
| C-H | O=C1C=CC(=O)C(C2[CH]C2)=C1 + hydrogen atom, [H] | 456 |
| C-H | O=C1C=CC(=O)C([C]2CC2)=C1 + hydrogen atom, [H] | 392 |